Computed bonds broken and formed (gas phase, 298.15 K, bond dissociation enthalpies in kJ/mol, ±2 kJ/mol):

O=CN1CC(S)CC1=O + hydrogen, [H][H] -> hydrogen sulfide, S + O=CN1CCCC1=O; broken S-C in O=CN1CC(S)CC1=O 299.2, H-H in hydrogen, [H][H] 435.4; formed S-H in hydrogen sulfide, S 380.5, C-H in O=CN1CCCC1=O 411.0; ΔH 734.6 - 791.5 = -56.9 kJ/mol

C=CC1=CC(=O)OC1=O + hydrogen chloride, Cl -> O=C1C=C(Cl)C(=O)O1 + ethylene, C=C; broken C-C in C=CC1=CC(=O)OC1=O 524.2, Cl-H in hydrogen chloride, Cl 431.1; formed C-Cl in O=C1C=C(Cl)C(=O)O1 417.7, C-H in ethylene, C=C 462.1; ΔH 955.3 - 879.8 = 75.5 kJ/mol

NCC1=CC(=O)OC1=O + ammonia, N -> NC1=CC(=O)OC1=O + methylamine, CN; broken C-C in NCC1=CC(=O)OC1=O 439.5, N-H in ammonia, N 448.6; formed C-N in NC1=CC(=O)OC1=O 495.9, C-H in methylamine, CN 387.8; ΔH 888.1 - 883.7 = 4.4 kJ/mol